Calculated conformers (isolated molecules, atoms numbered as in the SMILES, hydrogens last, ±0.004 eV):

CC(=O)/C=C\c1ccccc1:

conformer	shape	relative energy (eV)
1	C1-C2-C4-C5 52°; C4-C5-C6-C7 37°	0.000
2	C1-C2-C4-C5 178°; C4-C5-C6-C7 -178°	0.010
3	C1-C2-C4-C5 -169°; C4-C5-C6-C7 -8°	0.011

CC(=O)C/C=C\c1cccc(C#N)c1:

conformer	shape	relative energy (eV)
1	C1-C2-C4-C5 77°; C2-C4-C5-C6 103°; C5-C6-C7-C8 -39°	0.000
2	C1-C2-C4-C5 159°; C2-C4-C5-C6 102°; C5-C6-C7-C8 -49°	0.020
3	C1-C2-C4-C5 -82°; C2-C4-C5-C6 -103°; C5-C6-C7-C8 -143°	0.025
4	C1-C2-C4-C5 179°; C2-C4-C5-C6 -103°; C5-C6-C7-C8 -136°	0.026
5	C1-C2-C4-C5 -90°; C2-C4-C5-C6 112°; C5-C6-C7-C8 -132°	0.055

CC(=O)C/C=C/c1cccc(C2CCC2)c1:

conformer	shape	relative energy (eV)
1	C1-C2-C4-C5 86°; C2-C4-C5-C6 -114°; C5-C6-C7-C8 168°; C10-C11-C12-C13 -54°	0.000
2	C1-C2-C4-C5 82°; C2-C4-C5-C6 -113°; C5-C6-C7-C8 169°; C10-C11-C12-C13 44°	0.005
3	C1-C2-C4-C5 -85°; C2-C4-C5-C6 115°; C5-C6-C7-C8 12°; C10-C11-C12-C13 -36°	0.008
4	C1-C2-C4-C5 -84°; C2-C4-C5-C6 114°; C5-C6-C7-C8 -5°; C10-C11-C12-C13 -39°	0.009
5	C1-C2-C4-C5 166°; C2-C4-C5-C6 -131°; C5-C6-C7-C8 -18°; C10-C11-C12-C13 -130°	0.011

CC(=O)C/C=C\c1cccc(C2CCC2)c1:

conformer	shape	relative energy (eV)
1	C1-C2-C4-C5 -66°; C2-C4-C5-C6 -100°; C5-C6-C7-C8 -147°; C10-C11-C12-C13 127°	0.000
2	C1-C2-C4-C5 -63°; C2-C4-C5-C6 -101°; C5-C6-C7-C8 -147°; C10-C11-C12-C13 -39°	0.034
3	C1-C2-C4-C5 -55°; C2-C4-C5-C6 -102°; C5-C6-C7-C8 -145°; C10-C11-C12-C13 148°	0.036
4	C1-C2-C4-C5 -178°; C2-C4-C5-C6 -103°; C5-C6-C7-C8 -135°; C10-C11-C12-C13 30°	0.052
5	C1-C2-C4-C5 -168°; C2-C4-C5-C6 146°; C5-C6-C7-C8 38°; C10-C11-C12-C13 42°	0.072

CC(=O)C/C=C/c1cccc(CO)c1:

conformer	shape	relative energy (eV)
1	C1-C2-C4-C5 -86°; C2-C4-C5-C6 114°; C5-C6-C7-C8 -6°; C10-C11-C12-O13 -137°; C11-C12-O13-H27 58°	0.000
2	C1-C2-C4-C5 168°; C2-C4-C5-C6 -130°; C5-C6-C7-C8 -11°; C10-C11-C12-O13 -131°; C11-C12-O13-H27 55°	0.001
3	C1-C2-C4-C5 89°; C2-C4-C5-C6 -115°; C5-C6-C7-C8 -174°; C10-C11-C12-O13 -47°; C11-C12-O13-H27 -56°	0.003
4	C1-C2-C4-C5 -169°; C2-C4-C5-C6 131°; C5-C6-C7-C8 -163°; C10-C11-C12-O13 56°; C11-C12-O13-H27 54°	0.003
5	C1-C2-C4-C5 -86°; C2-C4-C5-C6 115°; C5-C6-C7-C8 14°; C10-C11-C12-O13 -169°; C11-C12-O13-H27 -177°	0.038

CC(=O)C/C=C/c1cccc(F)c1:

conformer	shape	relative energy (eV)
1	C1-C2-C4-C5 169°; C2-C4-C5-C6 -135°; C5-C6-C7-C8 164°	0.000
2	C1-C2-C4-C5 169°; C2-C4-C5-C6 -129°; C5-C6-C7-C8 -11°	0.000
3	C1-C2-C4-C5 -85°; C2-C4-C5-C6 114°; C5-C6-C7-C8 19°	0.005
4	C1-C2-C4-C5 87°; C2-C4-C5-C6 -115°; C5-C6-C7-C8 10°	0.005
5	C1-C2-C4-C5 171°; C2-C4-C5-C6 -130°; C5-C6-C7-C8 13°	0.007